Relaxed molecules: computed positions (Å); atoms in the order of the SMILES, hydrogens last

C=C[C@@H](C)O/C=C/C#N

atom x y z
C1 0.518 1.399 -1.694
C2 -0.489 0.808 -1.057
C3 -0.525 0.597 0.426
C4 -1.571 1.464 1.095
O5 -0.899 -0.757 0.736
C6 0.010 -1.723 0.569
C7 1.272 -1.601 0.126
C8 2.097 -2.759 0.049
N9 2.786 -3.689 -0.020
H10 0.484 1.576 -2.759
H11 1.403 1.729 -1.165
H12 -1.370 0.479 -1.595
H13 0.460 0.795 0.859
H14 -1.341 2.514 0.927
H15 -2.554 1.250 0.680
H16 -1.592 1.269 2.164
H17 -0.387 -2.686 0.856
H18 1.699 -0.667 -0.198

Double bonds: C1=C2, C6=C7
Triple bond: C8#N9

C3 [C@@H]: H13, C4, O5 clockwise seen from C2
C6=C7 E: O5 and C8 on opposite sides

CC(=O)O/C=C/C=C\C=C\[SiH3]

atom x y z
C1 -4.985 0.805 0.279
C2 -3.928 0.206 1.151
O3 -4.088 -0.258 2.245
O4 -2.718 0.257 0.521
C5 -1.638 -0.259 1.200
C6 -0.429 -0.224 0.634
C7 0.731 -0.754 1.318
C8 1.996 -0.768 0.847
C9 2.430 -0.257 -0.437
C10 3.710 -0.285 -0.861
Si11 4.236 0.375 -2.507
H12 -5.938 0.768 0.792
H13 -4.723 1.834 0.042
H14 -5.040 0.255 -0.659
H15 -1.856 -0.666 2.176
H16 -0.329 0.211 -0.351
H17 0.550 -1.174 2.301
H18 2.768 -1.197 1.475
H19 1.674 0.169 -1.088
H20 4.447 -0.718 -0.189
H21 3.041 0.878 -3.214
H22 5.210 1.475 -2.351
H23 4.877 -0.678 -3.320

Double bonds: C2=O3, C5=C6, C7=C8, C9=C10

C5=C6 E: O4 and C7 on opposite sides
C7=C8 Z: C6 and C9 on the same side
C9=C10 E: C8 and Si11 on opposite sides

O=C(CCCl)OO

atom x y z
O1 -0.590 -0.760 -1.342
C2 -0.659 0.065 -0.464
C3 -0.022 -0.027 0.893
C4 1.373 -0.607 0.797
Cl5 2.466 0.529 -0.034
O6 -1.366 1.198 -0.588
O7 -2.016 1.248 -1.869
H8 -0.013 0.951 1.368
H9 -0.645 -0.695 1.491
H10 1.787 -0.786 1.784
H11 1.372 -1.527 0.222
H12 -1.688 0.412 -2.262

Double bond: O1=C2

N#CC(=O)C(=O)OC(F)(F)F

atom x y z
N1 -2.094 2.874 1.476
C2 -1.176 2.240 1.174
C3 0.018 1.468 0.814
O4 1.129 1.830 1.079
C5 -0.299 0.168 0.073
O6 -1.408 -0.176 -0.188
O7 0.851 -0.486 -0.215
C8 0.751 -1.689 -0.892
F9 1.979 -2.124 -1.055
F10 0.183 -1.530 -2.070
F11 0.065 -2.574 -0.194

Double bonds: C3=O4, C5=O6
Triple bond: N1#C2